## Proton affinities, calculated (gas phase, 298.15 K, ±0.5 kcal/mol)

### Oc1cccc(Cl)c1

{"ion_formed": "[OH2+]c1cccc(Cl)c1", "atom": "O", "proton_affinity_kcal_per_mol": 173.2}

### CCc1ccc(S)cc1

{"ion_formed": "CCc1ccc([SH2+])cc1", "atom": "S", "proton_affinity_kcal_per_mol": 192.0}

### COc1ccc(N)cc1

{"ion_formed": "COc1ccc([NH3+])cc1", "atom": "N", "proton_affinity_kcal_per_mol": 214.7}
{"ion_formed": "C[OH+]c1ccc(N)cc1", "atom": "O", "proton_affinity_kcal_per_mol": 194.1}

### COc1ccc(O)cc1

{"ion_formed": "C[OH+]c1ccc(O)cc1", "atom": "O", "proton_affinity_kcal_per_mol": 189.7}
{"ion_formed": "COc1ccc([OH2+])cc1", "atom": "O", "proton_affinity_kcal_per_mol": 182.3}

### COc1ccc(S)cc1

{"ion_formed": "C[OH+]c1ccc(S)cc1", "atom": "O", "proton_affinity_kcal_per_mol": 187.1}

### CSc1ccc(S)cc1

{"ion_formed": "C[SH+]c1ccc(S)cc1", "atom": "S", "proton_affinity_kcal_per_mol": 202.5}
{"ion_formed": "CSc1ccc([SH2+])cc1", "atom": "S", "proton_affinity_kcal_per_mol": 193.3}